Reaction enthalpies from bond strengths (computed, gas phase, 298.15 K, bond dissociation enthalpies in kJ/mol, machine-learned potential, ±2 kJ/mol)

CN=C(C)C(=O)O + CCl (chloromethane) -> CN=C(C)C + O=C(O)Cl
Broken: C-C in CN=C(C)C(=O)O 375.7, C-Cl in CCl (chloromethane) 349.7
Formed: C-C in CN=C(C)C 363.6, C-Cl in O=C(O)Cl 352.0
ΔH = 725.4 - 715.6 = 9.8 kJ/mol

CC(=O)C1CCCCC1 (acetylcyclohexane) + CCl (chloromethane) -> CC(C)=O (acetone) + ClC1CCCCC1 (chlorocyclohexane)
Broken: C-C in CC(=O)C1CCCCC1 (acetylcyclohexane) 343.8, C-Cl in CCl (chloromethane) 349.7
Formed: C-C in CC(C)=O (acetone) 352.2, C-Cl in ClC1CCCCC1 (chlorocyclohexane) 361.6
ΔH = 693.5 - 713.8 = -20.3 kJ/mol

COc1cc(O)[nH]n1 + CCl (chloromethane) -> COc1cc(OC)[nH]n1 + Cl (hydrogen chloride)
Broken: O-H in COc1cc(O)[nH]n1 320.1, C-Cl in CCl (chloromethane) 349.7
Formed: O-C in COc1cc(OC)[nH]n1 230.7, H-Cl in Cl (hydrogen chloride) 431.1
ΔH = 669.8 - 661.8 = 8.0 kJ/mol